Electron affinities of radicals, computed (gas phase, 298.15 K, from a machine-learned potential, ±0.4 kcal/mol):

radical,anion,electron affinity (kcal/mol)
COC[CH]C#N,COC[CH-]C#N,42.8
COC[CH]C(N)=O,COC[CH-]C(N)=O,42.1
COCCC([NH])=O,COCCC([NH-])=O,67.3